Computed bond strengths (gas phase, 298.15 K, ±0.7 kcal/mol)

**CC(=O)OCNS(=O)(=O)c1cccc(C#N)c1**

{"bond": "C-C", "radicals_formed": "[CH3] + N#Cc1cccc(S(=O)(=O)NCO[C]=O)c1", "bond_dissociation_enthalpy_kcal_per_mol": 96.8}
{"bond": "C-O", "radicals_formed": "C[C]=O + N#Cc1cccc(S(=O)(=O)NC[O])c1", "bond_dissociation_enthalpy_kcal_per_mol": 102.5}
{"bond": "C-O", "radicals_formed": "CC([O])=O + [CH2]NS(=O)(=O)c1cccc(C#N)c1", "bond_dissociation_enthalpy_kcal_per_mol": 89.8}
{"bond": "C-N", "radicals_formed": "[CH2]OC(C)=O + N#Cc1cccc(S([NH])(=O)=O)c1", "bond_dissociation_enthalpy_kcal_per_mol": 95.2}
{"bond": "N-S", "radicals_formed": "CC(=O)OC[NH] + N#Cc1cccc([S](=O)=O)c1", "bond_dissociation_enthalpy_kcal_per_mol": 79.0}
{"bond": "C-S", "radicals_formed": "CC(=O)OCN[S](=O)=O + N#Cc1c[c]ccc1", "bond_dissociation_enthalpy_kcal_per_mol": 85.7}
{"bond": "C-C", "radicals_formed": "CC(=O)OCNS(=O)(=O)c1c[c]ccc1 + [C]#N", "bond_dissociation_enthalpy_kcal_per_mol": 132.2}
{"bond": "C-H", "radicals_formed": "[CH2]C(=O)OCNS(=O)(=O)c1cccc(C#N)c1 + [H]", "bond_dissociation_enthalpy_kcal_per_mol": 98.6}
{"bond": "C-H", "radicals_formed": "CC(=O)O[CH]NS(=O)(=O)c1cccc(C#N)c1 + [H]", "bond_dissociation_enthalpy_kcal_per_mol": 100.6}
{"bond": "N-H", "radicals_formed": "CC(=O)OC[N]S(=O)(=O)c1cccc(C#N)c1 + [H]", "bond_dissociation_enthalpy_kcal_per_mol": 108.9}
{"bond": "C-H", "radicals_formed": "CC(=O)OCNS(=O)(=O)c1[c]ccc(C#N)c1 + [H]", "bond_dissociation_enthalpy_kcal_per_mol": 114.9}
{"bond": "C-H", "radicals_formed": "CC(=O)OCNS(=O)(=O)c1c[c]cc(C#N)c1 + [H]", "bond_dissociation_enthalpy_kcal_per_mol": 114.0}
{"bond": "C-H", "radicals_formed": "CC(=O)OCNS(=O)(=O)c1cc[c]c(C#N)c1 + [H]", "bond_dissociation_enthalpy_kcal_per_mol": 114.9}
{"bond": "C-H", "radicals_formed": "CC(=O)OCNS(=O)(=O)c1[c]c(C#N)ccc1 + [H]", "bond_dissociation_enthalpy_kcal_per_mol": 116.3}

**CC(=O)OCNS(=O)(=O)c1cccc(C(=O)O)c1**

{"bond": "C-C", "radicals_formed": "[CH3] + O=[C]OCNS(=O)(=O)c1cccc(C(=O)O)c1", "bond_dissociation_enthalpy_kcal_per_mol": 95.5}
{"bond": "C-O", "radicals_formed": "C[C]=O + [O]CNS(=O)(=O)c1cccc(C(=O)O)c1", "bond_dissociation_enthalpy_kcal_per_mol": 99.6}
{"bond": "C-O", "radicals_formed": "CC([O])=O + [CH2]NS(=O)(=O)c1cccc(C(=O)O)c1", "bond_dissociation_enthalpy_kcal_per_mol": 87.0}
{"bond": "C-N", "radicals_formed": "[CH2]OC(C)=O + [NH]S(=O)(=O)c1cccc(C(=O)O)c1", "bond_dissociation_enthalpy_kcal_per_mol": 92.1}
{"bond": "N-S", "radicals_formed": "CC(=O)OC[NH] + O=C(O)c1cccc([S](=O)=O)c1", "bond_dissociation_enthalpy_kcal_per_mol": 75.8}
{"bond": "C-S", "radicals_formed": "CC(=O)OCN[S](=O)=O + O=C(O)c1c[c]ccc1", "bond_dissociation_enthalpy_kcal_per_mol": 83.6}
{"bond": "C-C", "radicals_formed": "CC(=O)OCNS(=O)(=O)c1c[c]ccc1 + O=[C]O", "bond_dissociation_enthalpy_kcal_per_mol": 103.6}
{"bond": "C-O", "radicals_formed": "CC(=O)OCNS(=O)(=O)c1cccc([C]=O)c1 + [OH]", "bond_dissociation_enthalpy_kcal_per_mol": 107.4}
{"bond": "C-H", "radicals_formed": "[CH2]C(=O)OCNS(=O)(=O)c1cccc(C(=O)O)c1 + [H]", "bond_dissociation_enthalpy_kcal_per_mol": 98.8}
{"bond": "C-H", "radicals_formed": "CC(=O)O[CH]NS(=O)(=O)c1cccc(C(=O)O)c1 + [H]", "bond_dissociation_enthalpy_kcal_per_mol": 99.6}
{"bond": "N-H", "radicals_formed": "CC(=O)OC[N]S(=O)(=O)c1cccc(C(=O)O)c1 + [H]", "bond_dissociation_enthalpy_kcal_per_mol": 104.8}
{"bond": "C-H", "radicals_formed": "CC(=O)OCNS(=O)(=O)c1[c]ccc(C(=O)O)c1 + [H]", "bond_dissociation_enthalpy_kcal_per_mol": 115.0}
{"bond": "C-H", "radicals_formed": "CC(=O)OCNS(=O)(=O)c1c[c]cc(C(=O)O)c1 + [H]", "bond_dissociation_enthalpy_kcal_per_mol": 113.7}
{"bond": "C-H", "radicals_formed": "CC(=O)OCNS(=O)(=O)c1cc[c]c(C(=O)O)c1 + [H]", "bond_dissociation_enthalpy_kcal_per_mol": 114.2}
{"bond": "O-H", "radicals_formed": "CC(=O)OCNS(=O)(=O)c1cccc(C([O])=O)c1 + [H]", "bond_dissociation_enthalpy_kcal_per_mol": 107.7}
{"bond": "C-H", "radicals_formed": "CC(=O)OCNS(=O)(=O)c1[c]c(C(=O)O)ccc1 + [H]", "bond_dissociation_enthalpy_kcal_per_mol": 113.3}

**CC(=O)OCNS(=O)(=O)c1cccc(C(C)=O)c1**

{"bond": "C-C", "radicals_formed": "[CH3] + CC(=O)c1cccc(S(=O)(=O)NCO[C]=O)c1", "bond_dissociation_enthalpy_kcal_per_mol": 96.8}
{"bond": "C-O", "radicals_formed": "C[C]=O + CC(=O)c1cccc(S(=O)(=O)NC[O])c1", "bond_dissociation_enthalpy_kcal_per_mol": 102.7}
{"bond": "C-O", "radicals_formed": "CC([O])=O + [CH2]NS(=O)(=O)c1cccc(C(C)=O)c1", "bond_dissociation_enthalpy_kcal_per_mol": 90.1}
{"bond": "C-N", "radicals_formed": "[CH2]OC(C)=O + CC(=O)c1cccc(S([NH])(=O)=O)c1", "bond_dissociation_enthalpy_kcal_per_mol": 95.2}
{"bond": "N-S", "radicals_formed": "CC(=O)OC[NH] + CC(=O)c1cccc([S](=O)=O)c1", "bond_dissociation_enthalpy_kcal_per_mol": 78.8}
{"bond": "C-S", "radicals_formed": "CC(=O)OCN[S](=O)=O + CC(=O)c1c[c]ccc1", "bond_dissociation_enthalpy_kcal_per_mol": 87.1}
{"bond": "C-C", "radicals_formed": "CC(=O)OCNS(=O)(=O)c1c[c]ccc1 + C[C]=O", "bond_dissociation_enthalpy_kcal_per_mol": 98.3}
{"bond": "C-C", "radicals_formed": "CC(=O)OCNS(=O)(=O)c1cccc([C]=O)c1 + [CH3]", "bond_dissociation_enthalpy_kcal_per_mol": 86.5}
{"bond": "C-H", "radicals_formed": "[CH2]C(=O)OCNS(=O)(=O)c1cccc(C(C)=O)c1 + [H]", "bond_dissociation_enthalpy_kcal_per_mol": 98.9}
{"bond": "C-H", "radicals_formed": "CC(=O)O[CH]NS(=O)(=O)c1cccc(C(C)=O)c1 + [H]", "bond_dissociation_enthalpy_kcal_per_mol": 99.7}
{"bond": "N-H", "radicals_formed": "CC(=O)OC[N]S(=O)(=O)c1cccc(C(C)=O)c1 + [H]", "bond_dissociation_enthalpy_kcal_per_mol": 109.6}
{"bond": "C-H", "radicals_formed": "CC(=O)OCNS(=O)(=O)c1[c]ccc(C(C)=O)c1 + [H]", "bond_dissociation_enthalpy_kcal_per_mol": 114.6}
{"bond": "C-H", "radicals_formed": "CC(=O)OCNS(=O)(=O)c1c[c]cc(C(C)=O)c1 + [H]", "bond_dissociation_enthalpy_kcal_per_mol": 113.4}
{"bond": "C-H", "radicals_formed": "CC(=O)OCNS(=O)(=O)c1cc[c]c(C(C)=O)c1 + [H]", "bond_dissociation_enthalpy_kcal_per_mol": 113.5}
{"bond": "C-H", "radicals_formed": "[CH2]C(=O)c1cccc(S(=O)(=O)NCOC(C)=O)c1 + [H]", "bond_dissociation_enthalpy_kcal_per_mol": 97.8}
{"bond": "C-H", "radicals_formed": "CC(=O)OCNS(=O)(=O)c1[c]c(C(C)=O)ccc1 + [H]", "bond_dissociation_enthalpy_kcal_per_mol": 113.9}